Deprotonation enthalpies (computed, isolated molecules, 298.15 K, ±2 kJ/mol)

**CS(=O)(=O)COC(=O)C(N)Br**

| ion formed | atom | deprotonation enthalpy (kJ/mol) |
| --- | --- | --- |
| CS(=O)(=O)COC(=O)[C-](N)Br | C | 1464 |
| CS(=O)(=O)[CH-]OC(=O)C(N)Br | C | 1497 |
| [CH2-]S(=O)(=O)COC(=O)C(N)Br | C | 1498 |

**N#CCc1ccc(Oc2ccccc2)cc1**

| ion formed | atom | deprotonation enthalpy (kJ/mol) |
| --- | --- | --- |
| N#C[CH-]c1ccc(Oc2ccccc2)cc1 | C | 1453 |

**CC(O)CCC(=O)O**

| ion formed | atom | deprotonation enthalpy (kJ/mol) |
| --- | --- | --- |
| CC(O)CCC(=O)[O-] | O | 1401 |
| CC(O)C[CH-]C(=O)O | C | 1498 |
| CC([O-])CCC(=O)O | O | 1544 |

**O=CCNS(=O)(=O)c1cccc(C2CC2)c1**

| ion formed | atom | deprotonation enthalpy (kJ/mol) |
| --- | --- | --- |
| O=CC[N-]S(=O)(=O)c1cccc(C2CC2)c1 | N | 1405 |
| O=C[CH-]NS(=O)(=O)c1cccc(C2CC2)c1 | C | 1411 |

**CC(C)CC=CO**

| ion formed | atom | deprotonation enthalpy (kJ/mol) |
| --- | --- | --- |
| CC(C)CC=C[O-] | O | 1484 |

**C#CCC=COC(C=C)C1CO1**

| ion formed | atom | deprotonation enthalpy (kJ/mol) |
| --- | --- | --- |
| [C-]#CCC=COC(C=C)C1CO1 | C | 1560 |

**CC(CN)CCC=O**

| ion formed | atom | deprotonation enthalpy (kJ/mol) |
| --- | --- | --- |
| CC(CN)C[CH-]C=O | C | 1488 |

**CS(=O)(=O)c1nccc(Br)n1**

| ion formed | atom | deprotonation enthalpy (kJ/mol) |
| --- | --- | --- |
| [CH2-]S(=O)(=O)c1nccc(Br)n1 | C | 1505 |